Computed forces (eV/Å, ±0.009) and positions (Å), distorted molecules. Atoms in the order of the SMILES, hydrogens last

# N=C=NCc1ccco1

Energy above the relaxed shape: 10.632 eV

N1: force (-32.063, -14.629, -2.591); at (-2.514, 1.347, 0.034)
C2: force (33.834, 13.220, 3.344); at (-1.621, 1.798, 0.189)
N3: force (-0.056, 0.759, 0.239); at (-0.432, 2.171, 0.136)
C4: force (1.505, 6.098, -3.346); at (0.839, 1.351, 0.250)
C5: force (-1.908, 11.531, 15.343); at (0.714, -0.016, -0.204)
C6: force (3.239, -8.195, -13.384); at (0.815, -0.831, -1.027)
C7: force (7.957, -9.851, -28.137); at (0.431, -2.037, -0.418)
C8: force (-9.396, 0.722, 30.615); at (0.152, -1.871, 0.625)
O9: force (-0.450, -2.752, -2.143); at (0.257, -0.547, 1.077)
H10: force (-0.220, -0.084, -1.242); at (-3.096, 1.115, 0.855)
H11: force (-1.648, -0.143, 2.721); at (1.566, 1.772, -0.699)
H12: force (-0.280, -2.525, -2.374); at (1.244, 1.836, 1.281)
H13: force (-0.916, 0.060, 1.426); at (1.280, -0.758, -2.055)
H14: force (-1.379, 2.988, 2.372); at (0.688, -3.087, -1.091)
H15: force (1.782, 2.802, -2.842); at (-0.328, -2.707, 1.523)

Bond to hydrogen, length, relaxed length, force on H away from its neighbour:
N1–H10 1.033 1.010 -0.844
C4–H11 1.267 1.088 -3.030
C4–H12 1.209 1.089 -3.131
C6–H13 1.131 1.075 -1.669
C7–H14 1.273 1.075 -3.996
C8–H15 1.317 1.075 -4.364

# O=C1C=CC(=O)C(C(F)(F)F)=C1

Energy above the relaxed shape: 0.235 eV

O1: force (-0.433, 0.129, -0.352); at (1.667, 0.357, 2.576)
C2: force (0.691, -1.006, -0.312); at (1.082, 0.014, 1.561)
C3: force (-0.090, 0.838, 0.756); at (1.277, -1.385, 1.016)
C4: force (0.462, -1.383, -0.146); at (0.630, -1.785, -0.077)
C5: force (0.451, 1.832, 1.246); at (-0.248, -0.909, -0.823)
O6: force (-1.237, -1.169, -2.355); at (-0.765, -1.234, -1.837)
C7: force (0.782, 0.531, 1.231); at (-0.438, 0.488, -0.325)
C8: force (-0.956, -0.803, -0.451); at (-1.328, 1.438, -1.078)
F9: force (0.253, -0.525, -0.467); at (-1.426, 2.641, -0.492)
F10: force (0.557, 0.396, 0.219); at (-2.583, 0.929, -1.157)
F11: force (0.032, 0.517, 0.393); at (-0.902, 1.568, -2.338)
C12: force (-0.292, -2.187, -0.823); at (0.217, 0.921, 0.775)
H13: force (-0.027, 0.049, -0.090); at (1.942, -2.020, 1.588)
H14: force (-0.032, 0.661, 0.391); at (0.741, -2.794, -0.515)
H15: force (-0.162, 2.122, 0.759); at (0.058, 1.861, 1.158)

Bond to hydrogen, length, relaxed length, force on H away from its neighbour:
C3–H13 1.083 1.081 -0.093
C4–H14 1.106 1.081 -0.761
C12–H15 1.027 1.081 2.249

# CCC[C@H](OC)C(=O)O

Energy above the relaxed shape: 1.030 eV

C1: force (0.067, -0.141, 0.136); at (1.011, 1.055, -2.749)
C2: force (-0.573, 1.983, -0.045); at (0.080, 0.857, -1.562)
C3: force (0.617, -7.153, -3.880); at (0.586, -0.010, -0.500)
C4: force (-0.420, 1.054, 0.896); at (-0.306, -0.410, 0.595)
O5: force (-0.715, 0.200, 1.036); at (-0.353, 0.780, 1.325)
C6: force (0.000, 0.123, 0.108); at (-1.363, 0.785, 2.316)
C7: force (0.295, -0.183, -0.163); at (0.221, -1.561, 1.438)
O8: force (-0.090, 0.045, -0.065); at (0.786, -1.467, 2.493)
O9: force (-0.040, 0.087, 0.066); at (-0.011, -2.746, 0.830)
H10: force (-0.031, -0.031, 0.064); at (0.634, 1.822, -3.425)
H11: force (0.020, 0.009, -0.004); at (2.002, 1.363, -2.416)
H12: force (0.005, -0.025, 0.032); at (1.124, 0.132, -3.318)
H13: force (0.083, -0.137, 0.167); at (-0.910, 0.556, -1.914)
H14: force (-0.309, 0.606, -0.511); at (-0.047, 1.795, -1.023)
H15: force (-0.201, 2.632, 1.476); at (0.724, -1.153, -1.124)
H16: force (1.247, 0.932, 0.805); at (1.593, 0.093, -0.230)
H17: force (0.074, 0.003, -0.142); at (-1.308, -0.691, 0.246)
H18: force (0.001, 0.004, -0.004); at (-2.346, 0.618, 1.865)
H19: force (-0.028, -0.009, 0.022); at (-1.344, 1.767, 2.779)
H20: force (0.003, 0.012, -0.003); at (-1.177, 0.026, 3.077)
H21: force (-0.006, -0.008, 0.008); at (0.379, -3.422, 1.398)

Bond to hydrogen, length, relaxed length, force on H away from its neighbour:
C1–H10 1.090 1.090 -0.051
C1–H11 1.090 1.090 0.020
C1–H12 1.090 1.090 0.005
C2–H13 1.093 1.093 -0.091
C2–H14 1.089 1.089 0.305
C3–H15 1.310 1.092 -3.022
C3–H16 1.048 1.093 1.498
C4–H17 1.098 1.098 -0.023
C6–H18 1.094 1.094 0.000
C6–H19 1.086 1.086 0.001
C6–H20 1.091 1.091 -0.010
O9–H21 0.965 0.965 0.008

# CC(C)[C@H]1CSCS1

Energy above the relaxed shape: 1.026 eV

C1: force (-3.009, -0.298, -3.516); at (1.367, 1.728, 0.636)
C2: force (1.535, -0.297, 0.145); at (0.498, 0.459, 0.880)
C3: force (-3.251, 0.735, -1.943); at (1.480, -0.589, 1.597)
C4: force (3.098, 1.388, 0.996); at (-0.165, -0.133, -0.438)
C5: force (-0.829, -3.591, -0.994); at (-0.927, -1.304, -0.079)
S6: force (0.632, 0.611, 0.323); at (-1.939, -1.795, -1.589)
C7: force (-3.622, -1.156, 0.027); at (-2.152, -0.056, -2.199)
S8: force (0.289, 1.637, 0.420); at (-1.286, 1.036, -1.160)
H9: force (1.483, -0.837, 1.179); at (0.640, 2.504, 0.152)
H10: force (-0.088, 0.119, 0.808); at (2.090, 1.516, -0.183)
H11: force (0.744, 0.749, 1.162); at (1.803, 2.043, 1.530)
H12: force (-0.529, 0.213, 0.297); at (-0.293, 0.699, 1.565)
H13: force (0.755, 0.861, 1.606); at (1.966, -0.148, 2.398)
H14: force (1.499, -0.903, -1.048); at (2.163, -0.781, 0.835)
H15: force (0.113, -0.385, 0.188); at (0.927, -1.466, 1.887)
H16: force (-0.950, 0.122, 0.354); at (0.699, -0.378, -1.118)
H17: force (0.275, 0.103, 0.085); at (-1.628, -1.175, 0.744)
H18: force (-0.923, 1.088, 0.171); at (-0.250, -2.209, 0.056)
H19: force (0.519, -0.219, -0.108); at (-1.958, 0.045, -3.258)
H20: force (2.258, 0.059, -0.151); at (-3.315, 0.116, -2.090)

Bond to hydrogen, length, relaxed length, force on H away from its neighbour:
C1–H9 1.168 1.089 -1.967
C1–H10 1.113 1.092 -0.674
C1–H11 1.043 1.090 1.533
C2–H12 1.074 1.094 0.627
C3–H13 1.036 1.089 1.963
C3–H14 1.041 1.092 1.917
C3–H15 1.077 1.089 0.306
C4–H16 1.126 1.094 -0.969
C5–H17 1.089 1.090 -0.101
C5–H18 1.138 1.090 -1.394
C7–H19 1.081 1.087 0.178
C7–H20 1.181 1.088 -2.230

# C#CC[C@H](Br)CCC#N

Energy above the relaxed shape: 0.947 eV

C1: force (0.422, 1.149, 1.022); at (-1.960, -2.457, -0.159)
C2: force (0.025, 1.220, 0.053); at (-1.663, -1.573, 0.585)
C3: force (-0.695, 0.473, 2.047); at (-1.295, -0.358, 1.292)
C4: force (1.261, 0.595, -0.616); at (0.027, 0.188, 0.823)
Br5: force (-0.200, -0.255, -0.369); at (0.514, 1.691, 2.046)
C6: force (3.261, 3.775, 5.079); at (0.002, 0.700, -0.677)
C7: force (-0.624, -1.515, 0.058); at (1.404, 1.225, -1.101)
C8: force (3.725, -5.076, -0.417); at (2.396, 0.159, -0.994)
N9: force (-3.625, 4.836, 0.181); at (3.143, -0.809, -0.999)
H10: force (-0.659, -2.271, -1.614); at (-2.174, -3.256, -0.724)
H11: force (-0.136, 0.557, -1.514); at (-1.217, -0.618, 2.408)
H12: force (0.650, -1.217, 0.078); at (-2.061, 0.477, 1.196)
H13: force (-0.744, 0.294, -0.375); at (0.875, -0.507, 1.013)
H14: force (-0.899, 0.583, -0.181); at (-0.648, 1.538, -0.710)
H15: force (-1.751, -4.270, -3.457); at (-0.307, -0.058, -1.193)
H16: force (0.014, 0.897, 0.646); at (1.739, 2.022, -0.490)
H17: force (-0.022, 0.226, -0.621); at (1.383, 1.555, -2.120)

Bond to hydrogen, length, relaxed length, force on H away from its neighbour:
C1–H10 1.002 1.062 2.863
C3–H11 1.149 1.088 -1.606
C3–H12 1.137 1.091 -1.338
C4–H13 1.113 1.088 -0.815
C6–H14 1.061 1.090 1.017
C6–H15 0.968 1.093 5.748
C7–H16 1.059 1.089 1.053
C7–H17 1.071 1.089 0.661

# CS(=O)(=O)CC(=O)C[C@H](O)CN

Energy above the relaxed shape: 0.439 eV

C1: force (-0.181, 0.627, -0.641); at (2.928, -0.927, 1.171)
S2: force (-0.125, 0.338, -0.342); at (1.490, -1.933, 1.203)
O3: force (0.163, -0.356, 0.290); at (1.724, -3.093, 1.994)
O4: force (-0.227, -0.001, -0.005); at (1.054, -2.068, -0.157)
C5: force (0.663, 0.081, 0.306); at (0.292, -0.928, 2.079)
C6: force (-3.112, -3.377, -0.189); at (-0.132, 0.234, 1.207)
O7: force (2.501, 3.665, -0.199); at (0.499, 1.208, 1.150)
C8: force (3.097, -0.089, -2.031); at (-1.441, 0.012, 0.431)
C9: force (-0.678, 0.474, 1.529); at (-1.622, 1.017, -0.697)
O10: force (0.173, -0.544, 0.832); at (-2.960, 0.869, -1.128)
C11: force (-0.144, -3.188, -0.221); at (-0.675, 0.881, -1.840)
N12: force (0.641, 2.442, -1.337); at (-1.091, 1.737, -2.890)
H13: force (-0.120, 0.068, 0.207); at (3.652, -1.442, 0.534)
H14: force (0.373, -0.053, 0.553); at (3.275, -0.792, 2.173)
H15: force (0.103, -0.572, 0.116); at (2.664, 0.059, 0.747)
H16: force (-0.371, -0.307, 0.100); at (-0.513, -1.608, 2.288)
H17: force (-0.112, -0.137, -0.377); at (0.751, -0.582, 3.018)
H18: force (-1.999, 0.029, 1.462); at (-2.212, 0.057, 1.108)
H19: force (-0.225, -0.080, 0.309); at (-1.373, -0.980, -0.027)
H20: force (-0.008, 0.286, 0.083); at (-1.493, 2.013, -0.271)
H21: force (-0.317, 0.585, -1.294); at (-2.959, 1.326, -1.950)
H22: force (0.341, 0.912, 0.299); at (-0.828, -0.178, -2.209)
H23: force (0.440, 0.264, 0.125); at (0.351, 0.947, -1.516)
H24: force (-0.248, -0.319, 0.389); at (-0.691, 1.490, -3.795)
H25: force (-0.628, -0.746, 0.034); at (-0.691, 2.685, -2.742)

Bond to hydrogen, length, relaxed length, force on H away from its neighbour:
C1–H13 1.093 1.088 -0.232
C1–H14 1.069 1.086 0.633
C1–H15 1.105 1.086 -0.579
C5–H16 1.074 1.090 0.492
C5–H17 1.101 1.086 -0.411
C8–H18 1.027 1.095 2.466
C8–H19 1.095 1.093 -0.071
C9–H20 1.091 1.096 0.293
O10–H21 0.940 0.965 1.415
C11–H22 1.132 1.089 -0.997
C11–H23 1.078 1.092 0.473
N12–H24 1.020 1.010 -0.365
N12–H25 1.040 1.012 -0.917

# Cc1ccc(CSSCC(F)F)cc1

Energy above the relaxed shape: 8.425 eV

C1: force (2.520, 2.457, 0.225); at (0.995, 1.402, -2.974)
C2: force (9.980, -2.765, -3.218); at (0.715, 1.193, -1.485)
C3: force (-2.269, 1.084, -3.208); at (1.777, 0.728, -0.541)
C4: force (11.614, -4.933, -2.270); at (1.387, 0.717, 0.786)
C5: force (-17.712, 6.592, 1.480); at (0.285, 1.011, 1.185)
C6: force (3.262, -1.133, 5.511); at (-0.395, 1.010, 2.526)
S7: force (-1.046, 1.004, -0.857); at (-0.666, -0.870, 3.011)
S8: force (1.122, 0.383, 2.057); at (-2.316, -1.355, 1.688)
C9: force (1.270, 4.242, -5.493); at (-1.414, -1.887, 0.308)
C10: force (12.533, 14.678, 0.947); at (-0.695, -3.170, 0.290)
F11: force (2.024, 0.551, -3.719); at (-0.086, -3.589, -0.773)
F12: force (-14.632, -17.425, 6.658); at (-1.361, -3.978, 0.623)
C13: force (8.116, -2.981, -0.947); at (-0.820, 1.574, 0.217)
C14: force (-8.696, 2.361, 5.727); at (-0.384, 1.646, -1.123)
H15: force (-0.537, -0.191, 0.735); at (0.215, 1.475, -3.730)
H16: force (-1.433, -2.084, 0.544); at (1.648, 2.404, -3.142)
H17: force (1.031, -1.168, -0.896); at (1.649, 0.634, -3.251)
H18: force (-0.831, 0.103, 0.416); at (2.773, 0.439, -0.919)
H19: force (0.100, 0.764, -0.017); at (2.047, 0.145, 1.463)
H20: force (-2.606, -1.157, -1.341); at (0.587, 1.332, 3.274)
H21: force (1.952, -0.677, -3.131); at (-1.300, 1.527, 3.169)
H22: force (0.258, 0.239, 0.572); at (-2.164, -1.950, -0.528)
H23: force (-1.957, -2.250, 0.951); at (-0.645, -0.998, -0.069)
H24: force (0.691, -0.139, -1.275); at (0.039, -2.986, 1.161)
H25: force (-3.933, 1.875, 1.765); at (-1.589, 2.064, 0.575)
H26: force (-0.818, 0.571, -1.216); at (-1.073, 2.062, -1.788)

Bond to hydrogen, length, relaxed length, force on H away from its neighbour:
C1–H15 1.089 1.088 -0.138
C1–H16 1.208 1.091 -2.579
C1–H17 1.046 1.089 1.739
C3–H18 1.104 1.083 -0.919
C4–H19 1.105 1.083 -0.346
C6–H20 1.276 1.091 -3.084
C6–H21 1.225 1.087 -3.372
C9–H22 1.125 1.090 -0.611
C9–H23 1.234 1.087 -3.130
C10–H24 1.154 1.088 -0.545
C13–H25 0.980 1.083 4.670
C14–H26 1.044 1.084 1.542

# C=C(C)CC(=O)/C=C\C#CC

Energy above the relaxed shape: 9.441 eV

C1: force (-4.659, -3.466, -6.153); at (-2.618, 0.555, 1.109)
C2: force (4.127, 3.077, 9.095); at (-2.081, -0.147, 0.072)
C3: force (-6.826, -9.188, 0.843); at (-2.786, -0.521, -0.987)
C4: force (-6.803, 20.103, -5.671); at (-0.511, -0.380, 0.279)
C5: force (2.305, -25.769, 5.084); at (-0.036, -1.446, 0.449)
O6: force (2.802, 4.753, -1.344); at (-0.944, -2.593, 0.717)
C7: force (6.620, 2.881, -0.686); at (1.216, -2.126, 0.611)
C8: force (-8.776, 5.067, -1.500); at (2.449, -1.433, 0.351)
C9: force (1.048, -3.388, 1.471); at (2.267, 0.098, -0.187)
C10: force (0.878, 2.611, -0.140); at (2.350, 1.276, -0.446)
C11: force (-4.478, -0.647, 5.246); at (2.579, 2.770, -0.775)
H12: force (0.360, -0.657, -0.933); at (-3.692, 0.823, 1.190)
H13: force (4.736, 3.538, 5.984); at (-2.229, 1.063, 1.786)
H14: force (1.111, 1.612, -0.726); at (-3.902, -0.573, -0.824)
H15: force (0.935, 2.650, -0.352); at (-2.801, -1.774, -1.014)
H16: force (2.008, 2.107, -6.418); at (-2.316, -0.208, -1.753)
H17: force (-0.715, -0.236, -0.873); at (-0.077, 0.319, 1.067)
H18: force (-1.059, -0.942, 2.240); at (0.033, 0.113, -0.734)
H19: force (-1.916, -0.267, -0.016); at (1.551, -3.095, 0.980)
H20: force (4.557, -2.026, 0.046); at (3.400, -1.624, 0.233)
H21: force (0.841, -0.756, 0.173); at (1.581, 3.273, -0.956)
H22: force (-0.183, -1.469, -0.733); at (3.022, 3.436, 0.031)
H23: force (3.089, 0.412, -4.638); at (3.060, 2.850, -1.612)

Bond to hydrogen, length, relaxed length, force on H away from its neighbour:
C1–H12 1.110 1.081 -0.575
C1–H13 0.932 1.082 8.256
C3–H14 1.129 1.087 -1.277
C3–H15 1.253 1.089 -2.653
C3–H16 0.952 1.092 6.851
C4–H17 1.139 1.091 -1.021
C4–H18 1.251 1.094 -2.645
C7–H19 1.090 1.082 -0.357
C8–H20 0.977 1.084 4.826
C11–H21 1.132 1.089 -1.105
C11–H22 1.136 1.089 -1.453
C11–H23 0.969 1.088 5.575